Snake of single atoms of H and N, H6N6, computed

Start (Å):
N (-0.06, 0.03, 0.01); H (0.45, 0.87, -0.01); N (1.35, 1.30, -0.02); H (2.06, 0.65, 0.01); N (2.53, -0.09, 0.10); H (3.02, -0.94, -0.02); N (3.91, -1.34, 0.04); H (4.49, -0.60, -0.11); N (5.09, 0.29, 0.04); H (5.51, 1.06, -0.06); N (6.36, 1.16, 0.06); H (6.97, 0.32, 0.02)

Relaxed: 3 H2N2
Energy released: 3039 kJ/mol, ±2%

* * *

Snake of single atoms of P, P12

Start (Å):
P 0.05 0.03 -0.01
P 0.86 1.37 0.04
P 2.14 2.10 -0.02
P 3.34 1.23 0.06
P 4.20 -0.29 -0.04
P 5.20 -1.69 -0.06
P 6.63 -2.17 -0.01
P 7.73 -1.02 0.02
P 8.55 0.59 -0.01
P 9.42 1.84 -0.14
P 11.08 2.00 -0.05
P 12.06 0.80 0.01

Relaxed: P12
Energy released: 5921 kJ/mol, ±2%

Relaxed positions (Å):
P 2.98 0.01 0.48
P 3.34 2.04 0.58
P 5.22 2.43 1.50
P 6.18 0.65 1.96
P 4.62 -0.72 1.58
P 5.24 -2.68 0.83
P 6.87 -2.48 -0.40
P 7.10 -0.35 -0.80
P 5.68 0.52 -2.03
P 6.60 2.38 -2.23
P 8.49 2.42 -1.27
P 8.93 0.57 -0.42

Heated to 2200 K, 1.5 ps at each temperature: P7 and P5

* * *

Spiral of single atoms of O, O29

Start (Å):
O (-0.31, 0.78, -0.10); O (-1.30, 0.02, -0.02); O (-0.95, -1.24, -0.03); O (0.01, -1.87, 0.00); O (1.28, -1.56, -0.02); O (2.31, -0.75, 0.01); O (2.49, 0.58, -0.18); O (2.13, 1.78, -0.02); O (1.15, 2.66, 0.07); O (0.03, 3.09, 0.00); O (-1.18, 3.05, -0.05); O (-2.35, 2.35, 0.12); O (-3.29, 1.56, 0.02); O (-3.71, 0.28, -0.01); O (-3.67, -1.13, -0.04); O (-3.29, -2.23, 0.02); O (-2.55, -3.22, 0.00); O (-1.43, -3.98, 0.01); O (-0.13, -4.32, -0.02); O (1.10, -4.29, 0.08); O (2.31, -3.92, 0.02); O (3.27, -3.17, -0.05); O (4.34, -2.29, 0.05); O (4.76, -1.01, 0.09); O (4.97, 0.31, 0.11); O (4.93, 1.50, 0.00); O (4.31, 2.76, 0.03); O (3.63, 3.70, 0.00); O (2.86, 4.60, -0.03)

Relaxed: 5 O3 and 7 O2
Energy released: 69.0 eV, ±2%

Relaxed positions (Å):
O 0.16 0.64 -0.17
O -1.04 0.74 -0.18
O -1.50 -3.10 -0.10
O -0.39 -2.66 0.08
O 2.52 -1.51 0.10
O 3.27 -1.46 1.04
O 3.14 1.54 -0.92
O 3.19 1.69 0.28
O 1.13 3.92 0.41
O 0.20 4.78 0.36
O -0.87 4.44 -0.23
O -3.40 3.02 0.52
O -3.81 2.20 -0.36
O -4.08 1.02 0.03
O -4.32 -1.90 0.13
O -4.56 -2.97 0.76
O -4.64 -4.04 0.08
O -2.54 -6.13 0.43
O -1.64 -6.34 -0.44
O -0.45 -6.01 -0.14
O 2.36 -5.08 -0.19
O 3.46 -4.58 -0.15
O 6.01 -2.91 -0.17
O 6.35 -1.75 -0.10
O 6.43 1.24 -0.06
O 6.31 2.44 -0.08
O 4.04 4.67 -0.37
O 3.68 5.80 0.06
O 2.70 6.36 -0.53

Heated to 2200 K, 1.5 ps at each temperature: 4 O3, 8 O2 and O

* * *

Table of single atoms of Be and O, Be18O4

Start (Å):
Be -3.43 -2.26 -0.03
Be -1.86 -2.25 0.04
Be -0.15 -2.33 -0.11
Be 1.36 -2.32 -0.01
Be 3.05 -2.33 0.04
Be 3.52 -0.96 -0.06
Be 3.51 0.61 -0.12
Be 3.36 2.28 -0.03
Be 1.82 2.27 0.07
Be 0.14 2.40 0.03
Be -1.40 2.32 -0.02
Be -3.12 2.22 -0.04
Be -3.48 0.96 -0.08
Be -3.52 -0.68 -0.04
O -3.44 -2.33 -1.67
O -3.36 -2.23 -3.33
Be -3.49 2.30 -1.67
Be -3.32 2.28 -3.43
O 3.35 -2.28 -1.69
O 3.38 -2.24 -3.46
Be 3.39 2.25 -1.73
Be 3.45 2.26 -3.39

Relaxed: Be18O4
Energy released: 6064 kJ/mol, ±2%